## Vibrations, computed (isolated molecules, harmonic)

### COC(F)(F)[C@@H]1N[C@H](S(N)(=O)=O)CC[C@@H]1O, C7H14F2N2O4S

Vibrational wavenumbers, cm⁻¹: 46, 56, 70, 78, 90, 138, 164, 190, 198, 236, 244, 273, 279, 296, 312, 328, 347, 382, 402, 434, 468, 474, 538, 541, 561, 566, 587, 659, 737, 762, 798, 816, 866, 884, 895, 919, 948, 1008, 1020, 1044, 1072, 1091, 1095, 1121, 1161, 1171, 1187, 1189, 1198, 1201, 1245, 1258, 1294, 1298, 1304, 1329, 1365, 1383, 1390, 1400, 1415, 1418, 1444, 1484, 1489, 1493, 1507, 1508, 1520, 1597, 2962, 2966, 3033, 3050, 3069, 3070, 3109, 3129, 3154, 3186, 3518, 3527, 3643, 3852
Zero-point energy: 6.481 eV
Entropy at 298.15 K (vibrations below 60 cm^-1 counted as 60): 534.8 J/(mol K)
Rotational constants (GHz): 0.791, 0.319, 0.262

### N#CN1CCN(S)CC1, C5H9N3S

Vibrational wavenumbers, cm⁻¹: 67, 145, 162, 255, 287, 289, 313, 389, 404, 477, 510, 568, 601, 713, 769, 863, 951, 963, 1010, 1028, 1081, 1087, 1141, 1176, 1194, 1224, 1233, 1301, 1321, 1360, 1363, 1397, 1407, 1429, 1488, 1494, 1499, 1507, 2278, 2552, 2968, 2969, 3018, 3019, 3116, 3118, 3122, 3123
Zero-point energy: 3.952 eV
Entropy at 298.15 K (vibrations below 60 cm^-1 counted as 60): 383.3 J/(mol K)
Rotational constants (GHz): 4.673, 0.714, 0.641

### C#CCCC(=O)/N=C\C(F)(F)F, C7H6F3NO

Vibrational wavenumbers, cm⁻¹: 19, 32, 51, 98, 106, 138, 187, 243, 256, 331, 369, 435, 468, 506, 540, 565, 591, 648, 657, 685, 730, 797, 846, 881, 925, 975, 1045, 1067, 1130, 1196, 1204, 1220, 1301, 1313, 1320, 1402, 1418, 1465, 1486, 1758, 1786, 2179, 3057, 3070, 3096, 3117, 3146, 3464
Zero-point energy: 3.305 eV
Entropy at 298.15 K (vibrations below 60 cm^-1 counted as 60): 460.6 J/(mol K)
Rotational constants (GHz): 1.855, 0.451, 0.416

### OCC/C=C\CC(F)F, C6H10F2O

Vibrational wavenumbers, cm⁻¹: 56, 69, 101, 119, 189, 232, 270, 377, 409, 458, 487, 538, 569, 714, 756, 850, 878, 908, 949, 1009, 1012, 1053, 1068, 1097, 1138, 1165, 1200, 1237, 1261, 1294, 1348, 1360, 1388, 1401, 1408, 1424, 1452, 1473, 1494, 1516, 1713, 3014, 3048, 3050, 3098, 3106, 3110, 3126, 3148, 3176, 3810
Zero-point energy: 4.285 eV
Entropy at 298.15 K (vibrations below 60 cm^-1 counted as 60): 407.5 J/(mol K)
Rotational constants (GHz): 2.767, 0.968, 0.796

### O=[N+]([O-])c1ccc([C@H]2C=C[C@H](S)C=C2)cc1, C12H11NO2S

Vibrational wavenumbers, cm⁻¹: 18, 28, 51, 59, 104, 139, 185, 229, 270, 281, 298, 350, 417, 417, 439, 441, 528, 534, 579, 595, 619, 643, 706, 712, 753, 761, 776, 851, 857, 872, 881, 901, 929, 958, 983, 991, 997, 999, 1003, 1021, 1035, 1118, 1119, 1134, 1183, 1196, 1217, 1223, 1247, 1265, 1337, 1337, 1353, 1357, 1386, 1404, 1437, 1450, 1532, 1585, 1647, 1656, 1678, 1722, 2700, 3005, 3040, 3163, 3164, 3185, 3186, 3188, 3188, 3234, 3234
Zero-point energy: 5.584 eV
Entropy at 298.15 K (vibrations below 60 cm^-1 counted as 60): 498.5 J/(mol K)
Rotational constants (GHz): 1.850, 0.176, 0.171